Bond lengths and angles, computed (gas phase, atoms numbered as in the SMILES, hydrogens last)

**CC/C=C/[C@@H](O)[C@H]1CO1**

bond: length (Å)
- C1-C2: 1.527
- C2-C3: 1.496
- C3=C4: 1.332
- C4-C5: 1.500
- C5-O6: 1.417
- C5-C7: 1.514
- C7-C8: 1.458
- C8-O9: 1.439
- O9-C7: 1.432

angle: value (degrees)
- C1-C2-C3: 111.8
- C2-C3-C4: 125.0
- C3-C4-C5: 123.7
- C4-C5-O6: 111.7
- C4-C5-C7: 110.4
- O6-C5-C7: 110.1
- C5-C7-C8: 121.6
- C5-C7-O9: 114.0
- C8-C7-O9: 59.7
- C7-C8-O9: 59.3
- C8-O9-C7: 61.0

**CC/C=C\[C@@H](O)[C@@H]1CO1**

bond: length (Å)
- C1-C2: 1.527
- C2-C3: 1.498
- C3=C4: 1.335
- C4-C5: 1.496
- C5-O6: 1.414
- C5-C7: 1.514
- C7-C8: 1.458
- C8-O9: 1.441
- O9-C7: 1.430

angle: value (degrees)
- C1-C2-C3: 111.4
- C2-C3-C4: 127.5
- C3-C4-C5: 126.5
- C4-C5-O6: 108.2
- C4-C5-C7: 110.2
- O6-C5-C7: 110.3
- C5-C7-C8: 121.3
- C5-C7-O9: 114.7
- C8-C7-O9: 59.8
- C7-C8-O9: 59.1
- C8-O9-C7: 61.0

**CC/C=C/[C@@H](O)C=O**

bond: length (Å)
- C1-C2: 1.527
- C2-C3: 1.495
- C3=C4: 1.333
- C4-C5: 1.500
- C5-O6: 1.402
- C5-C7: 1.514
- C7=O8: 1.208

angle: value (degrees)
- C1-C2-C3: 111.8
- C2-C3-C4: 124.8
- C3-C4-C5: 123.6
- C4-C5-O6: 111.6
- C4-C5-C7: 109.5
- O6-C5-C7: 110.0
- C5-C7-O8: 121.9

**CC/C=C/[C@@H](O)CCl**

bond: length (Å)
- C1-C2: 1.527
- C2-C3: 1.495
- C3=C4: 1.332
- C4-C5: 1.494
- C5-O6: 1.415
- C5-C7: 1.520
- C7-Cl8: 1.791

angle: value (degrees)
- C1-C2-C3: 111.7
- C2-C3-C4: 124.8
- C3-C4-C5: 123.7
- C4-C5-O6: 107.7
- C4-C5-C7: 109.4
- O6-C5-C7: 110.9
- C5-C7-Cl8: 110.3

**CC/C=C/[C@@H](O)CN**

bond: length (Å)
- C1-C2: 1.527
- C2-C3: 1.497
- C3=C4: 1.332
- C4-C5: 1.505
- C5-O6: 1.410
- C5-C7: 1.529
- C7-N8: 1.462

angle: value (degrees)
- C1-C2-C3: 112.0
- C2-C3-C4: 124.5
- C3-C4-C5: 124.9
- C4-C5-O6: 113.0
- C4-C5-C7: 110.3
- O6-C5-C7: 109.3
- C5-C7-N8: 108.1

**CC/C=C\[C@@H](O)CN**

bond: length (Å)
- C1-C2: 1.527
- C2-C3: 1.498
- C3=C4: 1.335
- C4-C5: 1.495
- C5-O6: 1.416
- C5-C7: 1.527
- C7-N8: 1.463

angle: value (degrees)
- C1-C2-C3: 111.5
- C2-C3-C4: 127.3
- C3-C4-C5: 126.7
- C4-C5-O6: 108.2
- C4-C5-C7: 111.0
- O6-C5-C7: 109.3
- C5-C7-N8: 108.7